Bond strengths, calculated (isolated molecules, 298.15 K, some bonds left out, ±0.5 kcal/mol)

O=Cc1cccc(C(=O)OCC2CC2)c1:

bond: radicals formed | bond dissociation enthalpy (kcal/mol)
C-O: [O]C(=O)c1cccc(C=O)c1 + [CH2]C1CC1 | 88.0
C-H: O=[C]c1cccc(C(=O)OCC2CC2)c1 + hydrogen atom, [H] | 91.2
C-H: O=Cc1cccc(C(=O)O[CH]C2CC2)c1 + hydrogen atom, [H] | 96.1
C-C: [CH2]OC(=O)c1cccc(C=O)c1 + [CH]1CC1 | 99.0
C-C: formyl radical, [CH]=O + O=C(OCC1CC1)c1c[c]ccc1 | 99.0
C-O: O=[C]c1cccc(C=O)c1 + [O]CC1CC1 | 101.0
C-C: O=Cc1c[c]ccc1 + O=[C]OCC1CC1 | 107.2
C-H: O=Cc1cccc(C(=O)OC[C]2CC2)c1 + hydrogen atom, [H] | 107.4
C-H: O=Cc1cccc(C(=O)OCC2[CH]C2)c1 + hydrogen atom, [H] | 109.2
C-H: O=Cc1c[c]cc(C(=O)OCC2CC2)c1 + hydrogen atom, [H] | 113.1
C-H: O=Cc1[c]ccc(C(=O)OCC2CC2)c1 + hydrogen atom, [H] | 113.8
C-H: O=Cc1cc[c]c(C(=O)OCC2CC2)c1 + hydrogen atom, [H] | 113.9
C-H: O=Cc1[c]c(C(=O)OCC2CC2)ccc1 + hydrogen atom, [H] | 114.4

COCC(N)(O)[SiH3]:

C-Si: COC[C](N)O + [SiH3] | 75.6
C-C: [CH2]OC + N[C](O)[SiH3] | 77.9
C-N: COC[C](O)[SiH3] + amino radical, [NH2] | 81.2
C-O: methyl radical, [CH3] + NC(O)([SiH3])C[O] | 84.8
C-O: COC[C](N)[SiH3] + hydroxyl radical, [OH] | 86.0
C-O: methoxy radical, C[O] + [CH2]C(N)(O)[SiH3] | 86.1
Si-H: COCC(N)(O)[SiH2] + hydrogen atom, [H] | 92.3
C-H: CO[CH]C(N)(O)[SiH3] + hydrogen atom, [H] | 95.4
C-H: [CH2]OCC(N)(O)[SiH3] + hydrogen atom, [H] | 97.0
N-H: COCC([NH])(O)[SiH3] + hydrogen atom, [H] | 98.1

CS(=O)(=O)COc1cccc(C#N)c1:

C-S: C[S](=O)=O + [CH2]Oc1cccc(C#N)c1 | 65.8
C-O: [CH2]S(C)(=O)=O + N#Cc1cccc([O])c1 | 67.8
C-S: methyl radical, [CH3] + N#Cc1cccc(OC[S](=O)=O)c1 | 72.5
C-H: CS(=O)(=O)[CH]Oc1cccc(C#N)c1 + hydrogen atom, [H] | 97.6
C-O: CS(=O)(=O)C[O] + N#Cc1c[c]ccc1 | 102.1
C-H: [CH2]S(=O)(=O)COc1cccc(C#N)c1 + hydrogen atom, [H] | 105.3
C-H: CS(=O)(=O)COc1[c]ccc(C#N)c1 + hydrogen atom, [H] | 113.4
C-H: CS(=O)(=O)COc1c[c]cc(C#N)c1 + hydrogen atom, [H] | 113.6
C-H: CS(=O)(=O)COc1cc[c]c(C#N)c1 + hydrogen atom, [H] | 115.5
C-H: CS(=O)(=O)COc1[c]c(C#N)ccc1 + hydrogen atom, [H] | 116.1
C-C: CS(=O)(=O)COc1c[c]ccc1 + [C]#N | 133.2

CN(CC(=O)O)C(=O)CS:

C-S: [CH2]C(=O)N(C)CC(=O)O + sulfanyl radical, [SH] | 70.1
C-C: CN([C]=O)CC(=O)O + [CH2]S | 79.4
C-C: [CH2]N(C)C(=O)CS + O=[C]O | 84.2
C-H: CN(CC(=O)O)C(=O)[CH]S + hydrogen atom, [H] | 84.3
C-N: C[N]C(=O)CS + [CH2]C(=O)O | 84.9
C-H: CN([CH]C(=O)O)C(=O)CS + hydrogen atom, [H] | 87.1
S-H: CN(CC(=O)O)C(=O)C[S] + hydrogen atom, [H] | 87.5
C-N: methyl radical, [CH3] + O=C(O)C[N]C(=O)CS | 89.3
C-N: C[N]CC(=O)O + O=[C]CS | 90.4
C-H: [CH2]N(CC(=O)O)C(=O)CS + hydrogen atom, [H] | 94.1
C-O: CN(C[C]=O)C(=O)CS + hydroxyl radical, [OH] | 109.1
O-H: CN(CC([O])=O)C(=O)CS + hydrogen atom, [H] | 110.6

CC(C)(C)c1cc(Br)nc(Br)c1:

C-C: methyl radical, [CH3] + C[C](C)c1cc(Br)nc(Br)c1 | 76.2
C-Br: CC(C)(C)c1c[c]nc(Br)c1 + bromine atom, [Br] | 78.0
C-C: tert-butyl radical, C[C](C)C + Brc1c[c]cc(Br)n1 | 100.3
C-H: [CH2]C(C)(C)c1cc(Br)nc(Br)c1 + hydrogen atom, [H] | 102.7
C-H: CC(C)(C)c1[c]c(Br)nc(Br)c1 + hydrogen atom, [H] | 113.9

CC(=O)Oc1cccc(CCS)c1:

C-C: [CH2]c1cccc(OC(C)=O)c1 + [CH2]S | 73.0
C-S: [CH2]Cc1cccc(OC(C)=O)c1 + sulfanyl radical, [SH] | 76.5
C-O: acetyl radical, C[C]=O + [O]c1cccc(CCS)c1 | 77.2
S-H: CC(=O)Oc1cccc(CC[S])c1 + hydrogen atom, [H] | 88.3
C-H: CC(=O)Oc1cccc([CH]CS)c1 + hydrogen atom, [H] | 88.8
C-H: CC(=O)Oc1cccc(C[CH]S)c1 + hydrogen atom, [H] | 94.7
C-C: methyl radical, [CH3] + O=[C]Oc1cccc(CCS)c1 | 94.7
C-H: [CH2]C(=O)Oc1cccc(CCS)c1 + hydrogen atom, [H] | 98.5
C-O: CC([O])=O + SCCc1c[c]ccc1 | 100.8
C-C: CC(=O)Oc1c[c]ccc1 + [CH2]CS | 103.8
C-H: CC(=O)Oc1c[c]cc(CCS)c1 + hydrogen atom, [H] | 112.9
C-H: CC(=O)Oc1cc[c]c(CCS)c1 + hydrogen atom, [H] | 113.2
C-H: CC(=O)Oc1[c]c(CCS)ccc1 + hydrogen atom, [H] | 113.9
C-H: CC(=O)Oc1[c]ccc(CCS)c1 + hydrogen atom, [H] | 115.0

NC(=O)c1cccnc1C(N)=O:

C-C: NC(=O)c1[c]nccc1 + N[C]=O | 94.8
C-N: amino radical, [NH2] + NC(=O)c1ncccc1[C]=O | 98.6
C-C: N[C]=O + NC(=O)c1[c]cccn1 | 100.5
C-N: NC(=O)c1cccnc1[C]=O + amino radical, [NH2] | 105.2
C-H: NC(=O)c1cc[c]nc1C(N)=O + hydrogen atom, [H] | 108.1
N-H: [NH]C(=O)c1cccnc1C(N)=O + hydrogen atom, [H] | 112.0
C-H: NC(=O)c1c[c]cnc1C(N)=O + hydrogen atom, [H] | 113.9
C-H: NC(=O)c1[c]ccnc1C(N)=O + hydrogen atom, [H] | 114.6
N-H: [NH]C(=O)c1ncccc1C(N)=O + hydrogen atom, [H] | 116.1